## Proton affinities, calculated (isolated molecules, 298.15 K, ±0.02 eV)

### CCc1ccc(C(C)(C)C)cc1S

ion formed: atom | proton affinity (eV)
- CCc1ccc(C(C)(C)C)cc1[SH2+]: S | 8.458

### CC#CC(N)=O

- CC#CC(N)=[OH+]: O | 9.121

### COc1cccc(S)c1

- COc1cccc([SH2+])c1: S | 8.256
- C[OH+]c1cccc(S)c1: O | 8.083

### C#Cc1c[nH]c2cc(CN)ccc12

- C#Cc1c[nH]c2cc(C[NH3+])ccc12: N | 9.700

### COc1cc(CO)nc(SC)c1

- COc1cc(CO)[nH+]c(SC)c1: N | 10.135
- COc1cc(CO)nc([SH+]C)c1: S | 8.801
- C[OH+]c1cc(CO)nc(SC)c1: O | 7.928

### CCNC(=O)Nc1ccc(N)cc1

- CCNC(=[OH+])Nc1ccc(N)cc1: O | 9.854
- CCNC(=O)Nc1ccc([NH3+])cc1: N | 9.347

### CN(C)C1SCC(OC(=O)c2cnsc2)(OC(F)(F)F)C1C(F)F

- C[NH+](C)C1SCC(OC(=O)c2cnsc2)(OC(F)(F)F)C1C(F)F: N | 9.847
- CN(C)C1SCC(OC(=O)c2c[nH+]sc2)(OC(F)(F)F)C1C(F)F: N | 9.014

### N#CC(N)(C[SiH3])Cc1ccccc1

- N#CC([NH3+])(C[SiH3])Cc1ccccc1: N | 9.180
- [NH+]#CC(N)(C[SiH3])Cc1ccccc1: N | 8.485

### CC(=O)NCOC(=O)NCC(N)=O

- CC(=[OH+])NCOC(=O)NCC(N)=O: O | 9.886

### OCCC(O)Cl

- OC(Cl)CC[OH2+]: O | 8.514

### CSCCc1cccc(Br)c1

- C[SH+]CCc1cccc(Br)c1: S | 8.879